# Electron affinities of radicals (calculated, gas phase, 298.15 K, ±2 kJ/mol)

| radical | anion | electron affinity (kJ/mol) |
| --- | --- | --- |
| [C]#CCC=Cc1cccc(Br)c1 | [C-]#CCC=Cc1cccc(Br)c1 | 309 |